Proton affinities (computed, isolated molecules, 298.15 K, machine-learned potential, ±2 kJ/mol):

**N#Cc1cnccc1C1CC1**

| ion formed | atom | proton affinity (kJ/mol) |
| --- | --- | --- |
| N#Cc1c[nH+]ccc1C1CC1 | N | 916.6 |
| [NH+]#Cc1cnccc1C1CC1 | N | 807.6 |

**N#Cc1cnccc1Cc1ccccc1**

| ion formed | atom | proton affinity (kJ/mol) |
| --- | --- | --- |
| N#Cc1c[nH+]ccc1Cc1ccccc1 | N | 907.7 |
| [NH+]#Cc1cnccc1Cc1ccccc1 | N | 828.0 |